## Enthalpies of homolysis, calculated (isolated molecules, 298.15 K, some bonds left out, from a machine-learned potential, ±0.5 kcal/mol)

### C=CC=C(C(=C)C)C(=O)[Si](C)(C)C

bond,radicals formed,enthalpy of homolysis (kcal/mol)
C-Si,C=CC=C([C]=O)C(=C)C + C[Si](C)C,75.7
C-C,C=CC=[C]C(=C)C + C[Si](C)(C)[C]=O,77.4
C-C,C=[C]C(=CC=C)C(=O)[Si](C)(C)C + [CH3],83.2
C-H,[CH2]C(=C)C(=CC=C)C(=O)[Si](C)(C)C + [H],89.1
C-Si,C=CC=C(C(=C)C)C(=O)[Si](C)C + [CH3],89.3
C-H,C=[C]C=C(C(=C)C)C(=O)[Si](C)(C)C + [H],96.2
C-H,[CH2][Si](C)(C)C(=O)C(=CC=C)C(=C)C + [H],100.3
C-H,C=C[C]=C(C(=C)C)C(=O)[Si](C)(C)C + [H],100.6
C-C,C=CC=[C]C(=O)[Si](C)(C)C + C=[C]C,109.1
C-H,[CH]=CC=C(C(=C)C)C(=O)[Si](C)(C)C + [H],111.7
C-H,[CH]=C(C)C(=CC=C)C(=O)[Si](C)(C)C + [H],112.3
C-C,[CH]=C + [CH]=C(C(=C)C)C(=O)[Si](C)(C)C,115.5

### CCc1cc(S)cc(C(F)(F)F)c1

bond,radicals formed,enthalpy of homolysis (kcal/mol)
C-C,[CH3] + [CH2]c1cc(S)cc(C(F)(F)F)c1,78.1
S-H,CCc1cc([S])cc(C(F)(F)F)c1 + [H],81.2
C-H,C[CH]c1cc(S)cc(C(F)(F)F)c1 + [H],87.5
C-S,CCc1c[c]cc(C(F)(F)F)c1 + [SH],87.9
C-H,[CH2]Cc1cc(S)cc(C(F)(F)F)c1 + [H],102.0
C-C,[CH2]C + FC(F)(F)c1c[c]cc(S)c1,103.3
C-C,CCc1c[c]cc(S)c1 + F[C](F)F,110.2
C-H,CCc1[c]c(S)cc(C(F)(F)F)c1 + [H],113.1
C-H,CCc1cc(S)[c]c(C(F)(F)F)c1 + [H],114.5
C-H,CCc1[c]c(C(F)(F)F)cc(S)c1 + [H],114.7
C-F,CCc1cc(S)cc([C](F)F)c1 + [F],119.2

### COC(=O)C(N)C(=O)NCCN

bond,radicals formed,enthalpy of homolysis (kcal/mol)
C-C,COC(=O)[CH]N + NCCN[C]=O,68.4
C-H,COC(=O)[C](N)C(=O)NCCN + [H],71.4
C-C,CO[C]=O + N[CH]C(=O)NCCN,75.7
C-C,[CH2]NC(=O)C(N)C(=O)OC + [CH2]N,76.8
C-N,COC(=O)[CH]C(=O)NCCN + [NH2],79.1
C-N,[CH2]CNC(=O)C(N)C(=O)OC + [NH2],87.3
C-H,COC(=O)C(N)C(=O)N[CH]CN + [H],92.2
C-H,COC(=O)C(N)C(=O)NC[CH]N + [H],93.2
C-N,COC(=O)C(N)[C]=O + [NH]CCN,99.5
N-H,COC(=O)C(N)C(=O)NCC[NH] + [H],99.8
C-H,[CH2]OC(=O)C(N)C(=O)NCCN + [H],100.4
C-N,COC(=O)C(N)C([NH])=O + [CH2]CN,100.8
C-O,C[O] + NCCNC(=O)C(N)[C]=O,100.9
N-H,COC(=O)C([NH])C(=O)NCCN + [H],101.5
N-H,COC(=O)C(N)C(=O)[N]CCN + [H],110.8

### CSCC=Cc1cccc(C)c1

bond,radicals formed,enthalpy of homolysis (kcal/mol)
C-S,C[S] + [CH2]C=Cc1cccc(C)c1,55.2
C-S,[CH3] + Cc1cccc(C=CC[S])c1,75.0
C-H,CS[CH]C=Cc1cccc(C)c1 + [H],79.0
C-H,[CH2]c1cccc(C=CCSC)c1 + [H],89.6
C-H,[CH2]SCC=Cc1cccc(C)c1 + [H],94.0
C-C,[CH2]SC + [CH]=Cc1cccc(C)c1,94.6
C-C,CSCC=Cc1c[c]ccc1 + [CH3],103.2
C-H,CSCC=[C]c1cccc(C)c1 + [H],104.0
C-H,CSC[C]=Cc1cccc(C)c1 + [H],109.3
C-H,CSCC=Cc1[c]c(C)ccc1 + [H],112.1
C-H,CSCC=Cc1c[c]cc(C)c1 + [H],112.5
C-H,CSCC=Cc1[c]ccc(C)c1 + [H],112.5
C-H,CSCC=Cc1cc[c]c(C)c1 + [H],112.8
C-C,[CH]=CCSC + Cc1c[c]ccc1,117.0

### CSC(=CCCl)C1CC1

bond,radicals formed,enthalpy of homolysis (kcal/mol)
C-S,[CH3] + [S]C(=CCCl)C1CC1,66.5
C-Cl,[CH2]C=C(SC)C1CC1 + [Cl],67.3
C-S,C[S] + ClCC=[C]C1CC1,81.9
C-H,CSC(=C[CH]Cl)C1CC1 + [H],82.7
C-H,[CH2]SC(=CCCl)C1CC1 + [H],94.4
C-H,CSC(=CCCl)[C]1CC1 + [H],96.2
C-C,[CH]=C(SC)C1CC1 + [CH2]Cl,98.9
C-C,CS[C]=CCCl + [CH]1CC1,103.5
C-H,CSC(=CCCl)C1[CH]C1 + [H],108.8
C-H,CSC(=[C]CCl)C1CC1 + [H],109.3

### [N-]=[N+]=Nc1ccc(C2CC2)o1

bond,radicals formed,enthalpy of homolysis (kcal/mol)
C-N,[N]=[N+]=[N-] + [c]1ccc(C2CC2)o1,94.1
C-H,[N-]=[N+]=Nc1ccc([C]2CC2)o1 + [H],94.5
C-H,[N-]=[N+]=Nc1ccc(C2[CH]C2)o1 + [H],109.5
C-H,[N-]=[N+]=Nc1c[c]c(C2CC2)o1 + [H],120.2
C-H,[N-]=[N+]=Nc1[c]cc(C2CC2)o1 + [H],121.3
C-C,[N-]=[N+]=Nc1cc[c]o1 + [CH]1CC1,122.8